**Tautomeric equilibria, computed (gas phase, 298.15 K, ±0.02 eV)**

tautomer A: tautomer B; ΔH (A to B) (eV); ΔG (A to B) (eV); B at equilibrium (%)
- N#Cc1ccc(NC(S)=NS)cc1: N#Cc1ccc(NC(=S)NS)cc1; -0.331; -0.313; >99
- N#Cc1ccc(N=C(S)NS)cc1: N#Cc1ccc(NC(=S)NS)cc1; -0.341; -0.321; >99
- C=C(O)OC(=O)CCC(=O)c1ccc(C#N)cc1: CC(=O)OC(=O)CCC(=O)c1ccc(C#N)cc1; -0.807; -0.836; >99
- C=C(O)OC(O)=CC=C(O)c1ccc(C#N)cc1: CC(=O)OC(=O)CCC(=O)c1ccc(C#N)cc1; -2.121; -2.151; >99
- CC(=O)OC(=O)CC=C(O)c1ccc(C#N)cc1: CC(=O)OC(=O)CCC(=O)c1ccc(C#N)cc1; -0.397; -0.404; >99
- CC(=O)OC(O)=CCC(=O)c1ccc(C#N)cc1: CC(=O)OC(=O)CCC(=O)c1ccc(C#N)cc1; -0.736; -0.724; >99
- O=NC=C1C=CNc2ncncc21: ON=Cc1ccnc2ncncc12; -0.574; -0.579; >99
- O=NC=C1CC=Nc2ncncc21: ON=Cc1ccnc2ncncc12; -1.368; -1.358; >99
- ON=C=C1CC=Nc2ncncc21: ON=Cc1ccnc2ncncc12; -1.542; -1.504; >99
- ON=C=C1C=CNc2ncncc21: ON=Cc1ccnc2ncncc12; -0.950; -0.913; >99